**Enthalpies of homolysis of CC(C)(C)CC(O)CP(=O)(O)O, computed (isolated molecules, 298.15 K, machine-learned potential, ±2 kJ/mol)**

bond: radicals formed; enthalpy of homolysis (kJ/mol)
O-P: CC(C)(C)CC(O)C[P](=O)O + hydroxyl radical ([OH]); 508
O-H: CC(C)(C)CC(O)CP([O])(=O)O + hydrogen atom ([H]); 488
O-H: CC(C)(C)CC([O])CP(=O)(O)O + hydrogen atom ([H]); 450
C-H: CC(C)(C)CC(O)[CH]P(=O)(O)O + hydrogen atom ([H]); 428
C-H: [CH2]C(C)(C)CC(O)CP(=O)(O)O + hydrogen atom ([H]); 420
C-H: CC(C)(C)[CH]C(O)CP(=O)(O)O + hydrogen atom ([H]); 415
C-P: [CH2]C(O)CC(C)(C)C + O=[P](O)O; 401
C-O: CC(C)(C)C[CH]CP(=O)(O)O + hydroxyl radical ([OH]); 401
C-H: CC(C)(C)C[C](O)CP(=O)(O)O + hydrogen atom ([H]); 392
C-C: CC(C)(C)C[CH]O + [CH2]P(=O)(O)O; 371
C-C: tert-butyl radical (C[C](C)C) + [CH2]C(O)CP(=O)(O)O; 361
C-C: methyl radical ([CH3]) + C[C](C)CC(O)CP(=O)(O)O; 360
C-C: [CH2]C(C)(C)C + O=P(O)(O)C[CH]O; 353